**Computed reaction enthalpies from bond strengths (isolated molecules, 298.15 K, bond dissociation enthalpies in kJ/mol, from a machine-learned potential, ±2 kJ/mol)**

CC(C)(C)N1CC1CF + Br (hydrogen bromide) → FCBr + CC(C)(C)N1CC1; broken C-C in CC(C)(C)N1CC1CF 403.9, Br-H in Br (hydrogen bromide) 364.7; formed C-Br in FCBr 291.9, C-H in CC(C)(C)N1CC1 430.8; ΔH 768.6 - 722.7 = 45.9 kJ/mol

C=CCOCS(C)=O + O (water) → C=CCOO + CS(C)=O (dimethyl sulfoxide); broken O-C in C=CCOCS(C)=O 353.3, O-H in O (water) 496.4; formed O-O in C=CCOO 186.7, C-H in CS(C)=O (dimethyl sulfoxide) 424.5; ΔH 849.7 - 611.2 = 238.5 kJ/mol